# Bonds broken and formed (calculated, isolated molecules, 298.15 K, bond dissociation enthalpies in kJ/mol, ±3 kJ/mol)

N#CCOC(=O)c1ccccc1 + water (O) → N#CCOC(=O)O + benzene (c1ccccc1): ΔH 12.7 kJ/mol
  broken: C-C in N#CCOC(=O)c1ccccc1 459.9, O-H in water (O) 496.4
  formed: C-O in N#CCOC(=O)O 472.6, C-H in benzene (c1ccccc1) 471.0

N#Cc1cccc(C(=O)OCBr)c1 + hydrogen chloride (Cl) → ClCBr + N#Cc1cccc(C(=O)O)c1: ΔH 1.8 kJ/mol
  broken: C-O in N#Cc1cccc(C(=O)OCBr)c1 366.5, Cl-H in hydrogen chloride (Cl) 431.1
  formed: C-Cl in ClCBr 332.8, O-H in N#Cc1cccc(C(=O)O)c1 463.0

N#Cc1cccc(C(=O)OCC(N)=O)c1 + chloromethane (CCl) → CC(=O)COC(=O)c1cccc(C#N)c1 + NCl: ΔH 150.4 kJ/mol
  broken: C-N in N#Cc1cccc(C(=O)OCC(N)=O)c1 416.5, C-Cl in chloromethane (CCl) 349.7
  formed: C-C in CC(=O)COC(=O)c1cccc(C#N)c1 359.4, N-Cl in NCl 256.4

N#Cc1cccc(C(=O)OCCN)c1 + water (O) → ethanolamine (NCCO) + N#Cc1cccc(C(=O)O)c1: ΔH 13.5 kJ/mol
  broken: C-O in N#Cc1cccc(C(=O)OCCN)c1 384.9, O-H in water (O) 496.4
  formed: C-O in ethanolamine (NCCO) 404.8, O-H in N#Cc1cccc(C(=O)O)c1 463.0

N#Cc1cccc(C(=O)OCCO)c1 + hydrogen ([H][H]) → hydrogen cyanide (C#N) + O=C(OCCO)c1ccccc1: ΔH -10.2 kJ/mol
  broken: C-C in N#Cc1cccc(C(=O)OCCO)c1 555.7, H-H in hydrogen ([H][H]) 435.4
  formed: C-H in hydrogen cyanide (C#N) 528.3, C-H in O=C(OCCO)c1ccccc1 473.0

N#Cc1cccc(C(=O)OCS)c1 + chloromethane (CCl) → methanethiol (CS) + N#Cc1cccc(C(=O)OCCl)c1: ΔH 7.8 kJ/mol
  broken: S-C in N#Cc1cccc(C(=O)OCS)c1 311.2, C-Cl in chloromethane (CCl) 349.7
  formed: S-C in methanethiol (CS) 311.1, C-Cl in N#Cc1cccc(C(=O)OCCl)c1 342.0

N#Cc1cccc(C(=O)OCc2ccccc2)c1 + hydrogen sulfide (S) → N#Cc1cccc(C(=O)OCS)c1 + benzene (c1ccccc1): ΔH 25.6 kJ/mol
  broken: C-C in N#Cc1cccc(C(=O)OCc2ccccc2)c1 427.3, S-H in hydrogen sulfide (S) 380.5
  formed: C-S in N#Cc1cccc(C(=O)OCS)c1 311.2, C-H in benzene (c1ccccc1) 471.0